Calculated isomers (isolated molecules, 298.15 K)

C9H10N2O2 (±0.02 eV):

isomer: enthalpy above the lowest of these (eV)
- COC(=O)[C@@H]1CCc2cncnc21: 0.000
- N#C[C@@H]1NCCC[C@H]1C#CC(=O)O: 1.805

C9H9FO2S (±0.02 eV):

- O=C(/C=C/c1cccs1)OCCF: 0.000
- FCOC(=S)COc1ccccc1: 0.575

C11H15NO3 (±0.03 eV):

- CC(=O)O[C@@](N)(O)CCc1ccccc1: 0.000
- O=C(NCCO)OCCc1ccccc1: 0.380
- COc1ccc(C[C@@H](N)OC(C)=O)cc1: 0.730
- Cc1ccc(COCOCC(N)=O)cc1: 1.020
- COc1ccc(CC(=O)N(C)CO)cc1: 1.162
- CN(C)[C@@H](O)C(=O)OCc1ccccc1: 1.172
- COC(=O)COc1cccc(N(C)C)c1: 1.683
- CC(C)[C@@H](NOc1ccccc1)C(=O)O: 1.988
- COC(=O)c1c(NO)cccc1C(C)C: 2.158
- COc1ccc(/C(CCCO)=N/O)cc1: 2.907
- CC(C)(C)COc1cccc([N+](=O)[O-])c1: 3.576
- C[C@@H](CCCc1ccccc1)O[N+](=O)[O-]: 4.479

C12H16O3 (±0.011 eV):

- O[C@@H]([C@@H]1CO1)[C@@H](O)CCc1ccccc1: 0.000
- O[C@H]([C@@H]1CO1)[C@@H](O)CCc1ccccc1: 0.028
- O[C@@H]([C@@H](O)CCc1ccccc1)[C@H]1CO1: 0.036
- O[C@@H]([C@H](O)CCc1ccccc1)[C@@H]1CO1: 0.040

C11H13N3O2 (±0.011 eV):

- O=C(O[C@@]12CCCC[C@@H]1C2)c1nccnn1: 0.000
- O=C(O[C@@]12CCCC[C@H]1C2)c1nccnn1: 1.173

C10H9NO3 (±0.03 eV):

- NC(=O)/C=C/c1cccc(C(=O)O)c1: 0.000
- NC(=O)c1cccc(/C=C/C(=O)O)c1: 0.041
- O=CCC(=O)Nc1cccc(C=O)c1: 0.883
- O=[N+]([O-])c1cccc(/C=C/[C@@H]2CO2)c1: 5.211

C7H12S (±0.008 eV):

- C1CC[C@@H]2SC[C@@H]2C1: 0.000
- C1CC[C@@H]2SC[C@H]2C1: 0.182

C10H7FN2 (±0.02 eV):

- Fc1ccc(-c2ccncn2)cc1: 0.000
- N#Cc1ccc([C@@H](C#N)CF)cc1: 0.528
- N#Cc1ccc(C[C@@H](F)C#N)cc1: 0.577
- N#C/C=C\C=N\c1ccc(F)cc1: 1.179
- N#Cc1ccc(/N=C/C=C/F)cc1: 1.187
- N#C/N=C/C=C/c1ccc(F)cc1: 1.228